Calculated geometry and vibrations of COC(=O)c1ncncc1C=O, C7H6N2O3 (isolated molecules, Å, at the energy minimum):

Harmonic vibrations (cm^-1): 33, 79, 94, 129, 160, 193, 218, 273, 318, 358, 380, 409, 480, 575, 660, 716, 731, 827, 846, 871, 955, 1006, 1010, 1032, 1132, 1158, 1185, 1206, 1211, 1237, 1316, 1349, 1424, 1428, 1472, 1491, 1498, 1505, 1600, 1614, 1746, 1777, 3048, 3070, 3154, 3192, 3197, 3201
Zero-point energy: 338.3 kJ/mol
Entropy at 298.15 K (vibrations below 60 cm^-1 counted as 60): 431.0 J/(mol K)
Rotational constants (GHz): 1.439, 0.771, 0.514

18
COC(=O)c1ncncc1C=O
C 0.8985 -0.3358 -2.2281
O 1.8269 0.7034 0.3042
H -0.9831 -2.1570 -2.6964
C -0.2928 -0.3557 0.0476
C 0.6726 0.6269 0.6501
H -2.8627 -2.0895 0.9636
C -0.1289 -0.8152 -1.2587
H 1.8252 1.7788 2.6821
N -1.2714 -0.7992 0.8389
C -1.0505 -1.7725 -1.6875
H 1.4009 3.0011 1.4707
H 0.4054 2.8322 2.9460
N -2.0220 -2.2393 -0.9107
O 0.1095 1.3778 1.5854
C -2.0768 -1.7207 0.3191
H 1.4212 0.5949 -1.9852
C 1.0041 2.3104 2.2098
O 1.1240 -0.9407 -3.2510